Vibrations, calculated (gas phase, harmonic)

CC(F)(F)[C@@H]1C[C@@H](Br)[C@@H]2C[C@@H](NO)[C@]2(S)[C@H]1Br, C10H15Br2F2NOS

Vibrational wavenumbers, cm⁻¹: 36, 56, 70, 84, 108, 126, 132, 167, 173, 181, 193, 226, 250, 259, 265, 291, 299, 314, 343, 369, 387, 400, 454, 468, 502, 519, 530, 561, 600, 678, 710, 762, 780, 804, 836, 891, 914, 920, 926, 947, 953, 985, 997, 1018, 1035, 1062, 1081, 1092, 1122, 1146, 1158, 1169, 1171, 1199, 1221, 1240, 1244, 1255, 1262, 1273, 1279, 1290, 1318, 1332, 1362, 1371, 1376, 1389, 1402, 1432, 1480, 1489, 1495, 1501, 1502, 2709, 3069, 3070, 3074, 3076, 3080, 3090, 3109, 3122, 3145, 3150, 3158, 3173, 3453, 3836
Zero-point energy: 155.2 kcal/mol
Entropy at 298.15 K (vibrations below 60 cm^-1 counted as 60): 574.4 J/(mol K)
Rotational constants (GHz): 0.310, 0.230, 0.151

CC(F)(F)c1c(C(=O)OCC(F)F)cc(S(N)(=O)=O)c(NN)c1N, C11H14F4N4O4S

Vibrational wavenumbers, cm⁻¹: 10, 32, 41, 48, 63, 73, 94, 97, 112, 119, 131, 145, 180, 185, 208, 220, 229, 233, 254, 267, 273, 293, 310, 330, 338, 370, 392, 404, 405, 414, 425, 447, 458, 482, 487, 524, 545, 571, 578, 587, 598, 620, 656, 664, 679, 702, 731, 790, 803, 816, 869, 902, 904, 915, 942, 956, 974, 993, 1012, 1072, 1098, 1116, 1135, 1140, 1156, 1164, 1173, 1190, 1210, 1234, 1235, 1246, 1268, 1310, 1321, 1334, 1341, 1366, 1408, 1408, 1418, 1460, 1467, 1490, 1496, 1500, 1501, 1519, 1592, 1600, 1633, 1641, 1681, 1803, 3062, 3081, 3102, 3144, 3154, 3164, 3224, 3449, 3520, 3554, 3571, 3584, 3633, 3719
Zero-point energy: 173.8 kcal/mol
Entropy at 298.15 K (vibrations below 60 cm^-1 counted as 60): 684.4 J/(mol K)
Rotational constants (GHz): 0.344, 0.130, 0.106

CC(F)(F)c1cc(C#N)cc(S)c1CN, C10H10F2N2S

Vibrational wavenumbers, cm⁻¹: 53, 85, 94, 114, 136, 170, 185, 204, 267, 288, 292, 307, 317, 346, 368, 378, 410, 431, 463, 500, 511, 541, 596, 606, 635, 643, 723, 780, 817, 879, 903, 909, 918, 946, 958, 977, 1028, 1056, 1122, 1162, 1171, 1200, 1222, 1234, 1256, 1293, 1332, 1348, 1421, 1430, 1446, 1491, 1497, 1503, 1532, 1601, 1648, 1658, 2283, 2597, 3052, 3070, 3139, 3162, 3164, 3203, 3228, 3499, 3584
Zero-point energy: 116.3 kcal/mol
Entropy at 298.15 K (vibrations below 60 cm^-1 counted as 60): 495.3 J/(mol K)
Rotational constants (GHz): 0.576, 0.500, 0.288

C[C@@](F)(NCCCOC[C@@H]1CCC[C@@H]2CCC[C@@H]21)c1nn[nH]n1, C16H28FN5O

Vibrational wavenumbers, cm⁻¹: 12, 15, 22, 46, 54, 66, 83, 91, 117, 141, 156, 171, 188, 203, 212, 231, 241, 266, 270, 312, 327, 342, 354, 368, 373, 391, 410, 473, 489, 509, 566, 582, 593, 610, 657, 672, 677, 735, 748, 791, 797, 800, 838, 852, 859, 874, 894, 907, 912, 921, 930, 938, 978, 994, 1001, 1018, 1026, 1030, 1040, 1047, 1056, 1060, 1074, 1080, 1114, 1115, 1123, 1136, 1139, 1149, 1160, 1166, 1181, 1186, 1209, 1214, 1224, 1229, 1243, 1260, 1260, 1279, 1285, 1288, 1296, 1304, 1305, 1315, 1317, 1330, 1338, 1345, 1355, 1357, 1379, 1382, 1387, 1391, 1399, 1405, 1410, 1416, 1418, 1456, 1472, 1476, 1490, 1491, 1493, 1495, 1496, 1500, 1508, 1510, 1516, 1521, 1530, 1531, 1572, 2962, 2973, 2986, 2994, 3001, 3003, 3010, 3014, 3020, 3030, 3033, 3045, 3046, 3052, 3062, 3066, 3069, 3071, 3075, 3083, 3085, 3096, 3100, 3117, 3153, 3164, 3539, 3663
Zero-point energy: 281.4 kcal/mol
Entropy at 298.15 K (vibrations below 60 cm^-1 counted as 60): 651.1 J/(mol K)
Rotational constants (GHz): 0.459, 0.137, 0.119

C[C@@](F)(OC(=O)[C@@H]1CCCC[C@@H]1CCO)c1nc(NC#N)no1, C14H19FN4O4

Vibrational wavenumbers, cm⁻¹: 18, 36, 54, 65, 77, 87, 97, 116, 125, 139, 152, 162, 189, 195, 233, 245, 252, 267, 284, 293, 321, 326, 343, 372, 396, 405, 418, 433, 472, 494, 499, 516, 522, 533, 548, 581, 681, 706, 752, 775, 779, 788, 820, 831, 849, 867, 910, 916, 921, 934, 944, 958, 987, 1009, 1016, 1024, 1043, 1060, 1077, 1110, 1121, 1124, 1130, 1137, 1140, 1163, 1194, 1206, 1212, 1226, 1229, 1269, 1291, 1304, 1324, 1326, 1353, 1354, 1372, 1384, 1394, 1400, 1410, 1417, 1419, 1421, 1430, 1437, 1461, 1480, 1489, 1492, 1493, 1494, 1498, 1508, 1510, 1607, 1658, 1812, 2318, 2988, 3004, 3012, 3018, 3026, 3041, 3047, 3060, 3066, 3072, 3073, 3076, 3077, 3100, 3120, 3160, 3166, 3622, 3773
Zero-point energy: 212.3 kcal/mol
Entropy at 298.15 K (vibrations below 60 cm^-1 counted as 60): 641.0 J/(mol K)
Rotational constants (GHz): 0.303, 0.245, 0.170